Torsional energies, computed (gas phase, the rest relaxed at each angle, atoms numbered as in the SMILES, hydrogens last, ±0.1 kcal/mol)

FC[C@@H]1CC[C@@H](C(F)(F)F)C1:

C5-C6-C7-F8 angle (degrees)  energy (kcal/mol)
-150                         2.2
-120                         4.3
-90                          1.9
-60                          0.0
-30                          2.3
0                            4.3
30                           1.9
60                           0.0
90                           2.3
120                          4.3
150                          1.9
180                          0.0

O=C/C=C/Br:

O1-C2-C3-C4 angle (degrees)  energy (kcal/mol)
-150                         1.5
-120                         5.4
-90                          7.8
-60                          5.2
-30                          2.4
0                            1.6
30                           2.4
60                           5.2
90                           7.8
120                          5.4
150                          1.5
180                          0.0

C#CC/N=C/C=C:

C2-C3-N4-C5 angle (degrees)  energy (kcal/mol)
-150                         2.5
-120                         1.7
-90                          2.2
-60                          2.6
-30                          1.0
0                            0.0
30                           1.0
60                           2.6
90                           2.2
120                          1.7
150                          2.5
180                          3.5

CN(CF)N=O:

C1-N2-C3-F4 angle (degrees)  energy (kcal/mol)
-150                         6.6
-120                         3.5
-90                          0.7
-60                          0.1
-30                          3.3
0                            7.3
30                           3.3
60                           0.1
90                           0.7
120                          3.5
150                          6.6
180                          9.0

ClCCc1cccs1:

C2-C3-C4-C5 angle (degrees)  energy (kcal/mol)
-150                         1.0
-120                         0.1
-90                          0.0
-60                          0.5
-30                          1.1
0                            1.2
30                           1.1
60                           0.5
90                           0.0
120                          0.1
150                          1.0
180                          1.9